**Computed bond strengths of CC(=O)NCCc1cccc([N+](=O)[O-])c1 (gas phase, 298.15 K, machine-learned potential, ±0.6 kcal/mol)**

| bond | radicals formed | bond dissociation enthalpy (kcal/mol) |
| --- | --- | --- |
| C-H | CC(=O)NCCc1cc[c]c([N+](=O)[O-])c1 + [H] (hydrogen atom) | 115.8 |
| C-H | CC(=O)NCCc1[c]c([N+](=O)[O-])ccc1 + [H] (hydrogen atom) | 114.5 |
| C-H | CC(=O)NCCc1c[c]cc([N+](=O)[O-])c1 + [H] (hydrogen atom) | 113.3 |
| C-H | CC(=O)NCCc1[c]ccc([N+](=O)[O-])c1 + [H] (hydrogen atom) | 113.1 |
| N-H | CC(=O)[N]CCc1cccc([N+](=O)[O-])c1 + [H] (hydrogen atom) | 108.6 |
| C-C | [CH2]CNC(C)=O + O=[N+]([O-])c1c[c]ccc1 | 105.8 |
| C-H | [CH2]C(=O)NCCc1cccc([N+](=O)[O-])c1 + [H] (hydrogen atom) | 98.7 |
| C-N | CC([NH])=O + [CH2]Cc1cccc([N+](=O)[O-])c1 | 97.4 |
| C-N | C[C]=O (acetyl radical) + [NH]CCc1cccc([N+](=O)[O-])c1 | 97.1 |
| C-H | CC(=O)N[CH]Cc1cccc([N+](=O)[O-])c1 + [H] (hydrogen atom) | 95.4 |
| C-H | CC(=O)NC[CH]c1cccc([N+](=O)[O-])c1 + [H] (hydrogen atom) | 89.5 |
| C-C | [CH3] (methyl radical) + O=[C]NCCc1cccc([N+](=O)[O-])c1 | 89.1 |
| C-N | CC(=O)NCCc1c[c]ccc1 + O=[N+][O-] | 73.8 |
| C-C | [CH2]NC(C)=O + [CH2]c1cccc([N+](=O)[O-])c1 | 73.1 |